**Conformers of O=C(CCOc1nsnc1[N+](=O)[O-])N[C@H]1CS[C@H]2NCO[C@@H]2C1 (calculated, isolated molecules, atoms numbered as in the SMILES, hydrogens last, machine-learned potential, ±0.1 kcal/mol)**

| conformer | shape | relative energy (kcal/mol) |
| --- | --- | --- |
| 1 | O1-C2-C3-C4 129°; C2-C3-C4-O5 76°; C3-C4-O5-C6 -155°; C4-O5-C6-N7 -8°; N9-C10-N11-O12 -21°; N14 on C15 axial; N19 on C18 equatorial; O21 on C22 equatorial | 0.00 |
| 2 | O1-C2-C3-C4 -59°; C2-C3-C4-O5 -62°; C3-C4-O5-C6 171°; C4-O5-C6-N7 7°; N9-C10-N11-O12 20°; N14 on C15 axial; N19 on C18 equatorial; O21 on C22 equatorial | 1.09 |
| 3 | O1-C2-C3-C4 -66°; C2-C3-C4-O5 -62°; C3-C4-O5-C6 -80°; C4-O5-C6-N7 -6°; N9-C10-N11-O12 143°; N14 on C15 axial; N19 on C18 equatorial; O21 on C22 equatorial | 1.86 |
| 4 | O1-C2-C3-C4 -36°; C2-C3-C4-O5 175°; C3-C4-O5-C6 79°; C4-O5-C6-N7 -1°; N9-C10-N11-O12 28°; N14 on C15 axial; N19 on C18 equatorial; O21 on C22 equatorial | 3.73 |
| 5 | O1-C2-C3-C4 -3°; C2-C3-C4-O5 177°; C3-C4-O5-C6 80°; C4-O5-C6-N7 -1°; N9-C10-N11-O12 29°; N14 on C15 axial; N19 on C18 equatorial; O21 on C22 equatorial | 3.75 |